# Bonds broken and formed, calculated (isolated molecules, 298.15 K, bond dissociation enthalpies in kJ/mol, from a machine-learned potential, ±1.9 kJ/mol)

C=C(O)C=Cc1ccc([N+](=O)[O-])cc1 + water (O) -> C=C(O)O + C=Cc1ccc([N+](=O)[O-])cc1; broken C-C in C=C(O)C=Cc1ccc([N+](=O)[O-])cc1 489, O-H in water (O) 496; formed C-O in C=C(O)O 472, C-H in C=Cc1ccc([N+](=O)[O-])cc1 464; ΔH 985 - 936 = 49 kJ/mol

C=CC(=C)Br + hydrogen sulfide (S) -> C=CS + C=CBr; broken C-C in C=CC(=C)Br 476, S-H in hydrogen sulfide (S) 380; formed C-S in C=CS 361, C-H in C=CBr 453; ΔH 856 - 814 = 42 kJ/mol

C=CC(=C)C(C)(C)C + chlorine (ClCl) -> C=C(C=CCl)C(C)(C)C + hydrogen chloride (Cl); broken C-H in C=CC(=C)C(C)(C)C 459, Cl-Cl in chlorine (ClCl) 242; formed C-Cl in C=C(C=CCl)C(C)(C)C 394, H-Cl in hydrogen chloride (Cl) 431; ΔH 701 - 825 = -124 kJ/mol

C=CC(=C)C(F)F + hydrogen sulfide (S) -> FC(F)S + 1,3-butadiene (C=CC=C); broken C-C in C=CC(=C)C(F)F 393, S-H in hydrogen sulfide (S) 380; formed C-S in FC(F)S 316, C-H in 1,3-butadiene (C=CC=C) 424; ΔH 773 - 740 = 33 kJ/mol

C=CC(=C)C(N)=O + hydrogen fluoride (F) -> C=C(F)C(N)=O + ethylene (C=C); broken C-C in C=CC(=C)C(N)=O 470, F-H in hydrogen fluoride (F) 570; formed C-F in C=C(F)C(N)=O 520, C-H in ethylene (C=C) 462; ΔH 1040 - 982 = 58 kJ/mol